**Geometry (calculated, gas phase, Å, at the energy minimum)**

O[C@@H]1NCC[C@H]1Oc1ncc2ccc3c(c2n1)CCC[C@@H]3C(F)F, C17H19F2N3O2

43
C17H19F2N3O2
H 0.695 -3.727 4.264
C -0.453 0.084 -1.796
C -0.815 -3.931 2.727
O 0.620 -3.784 0.129
C 0.849 -3.031 1.309
H -0.455 -0.412 -3.886
H -0.645 1.910 -4.722
O -0.411 -1.605 2.810
F 2.025 2.590 -2.977
C -0.126 0.407 -3.246
H -1.254 -2.478 1.122
C -0.338 2.890 -2.826
C -0.247 3.671 -0.433
N -0.260 0.587 3.240
H 1.016 3.514 -4.414
H 0.952 0.500 -3.370
H 1.428 -2.137 1.075
H -1.026 3.726 -2.985
H -1.151 -4.724 2.063
N 1.521 -3.836 2.308
H 0.183 -0.715 -1.418
H -0.148 2.606 3.526
C -0.342 1.279 -0.886
H 0.651 -5.336 3.533
C 0.547 -4.272 3.331
H 2.294 -3.337 2.718
H -1.475 -0.301 -1.723
H -1.578 -3.744 3.478
C -0.321 1.058 0.520
C -0.522 -2.701 1.892
C 1.000 3.408 -3.329
C -0.348 -0.375 2.283
N -0.376 -0.222 0.986
C -0.212 3.464 0.917
H -0.229 4.677 -0.827
C -0.214 1.814 2.787
C -0.303 2.582 -1.344
H 1.301 -4.462 0.129
C -0.244 2.142 1.411
F 1.278 4.629 -2.794
H -1.889 1.594 -3.527
H -0.168 4.294 1.609
C -0.810 1.701 -3.663

Rotational constants (GHz): 0.473, 0.131, 0.112

O[C@@H]1NCC[C@H]1Oc1ncc2ccc3c(c2n1)CCC[C@H]3C(F)F, C17H19F2N3O2

43
C17H19F2N3O2
H 3.165 -2.606 -2.555
C 0.506 0.191 -3.537
C -2.451 3.750 3.154
C 1.586 -3.969 -2.445
C 0.734 -0.990 -0.968
H 1.427 -0.816 1.024
C 0.863 -1.540 0.428
H 0.833 -3.683 0.217
H -4.033 2.462 2.345
H -2.786 4.145 4.110
N -0.729 0.701 -0.097
H -2.707 4.468 2.374
H 0.646 -4.197 -1.943
C -1.009 1.895 -2.528
N -1.642 2.411 -1.506
C -0.188 0.746 -2.441
C -0.726 2.177 2.633
H 0.110 2.205 1.933
H -0.149 1.795 4.411
H 3.279 -3.880 -0.382
C 1.401 -1.517 -2.059
C -1.458 1.760 -0.327
H 1.868 -3.107 1.500
C 1.281 -0.918 -3.342
C 1.545 -2.899 0.480
H 1.819 -1.359 -4.170
H 0.421 0.648 -4.514
H -1.136 2.392 -3.484
F 1.321 -3.831 -3.773
C 2.290 -2.734 -1.914
H -0.486 4.203 2.670
H -2.097 0.646 1.894
O -2.139 2.330 0.675
C -3.071 2.388 2.844
N -0.994 3.494 3.173
F 2.399 -5.054 -2.326
H -3.182 1.799 3.752
H 3.430 -2.138 -0.208
O -0.454 1.256 3.677
C -2.024 1.726 1.971
C -0.075 0.165 -1.166
C 2.736 -2.940 -0.468
H -0.124 -1.577 0.888

Rotational constants (GHz): 0.504, 0.122, 0.103

O[C@@H]1NCC[C@@H]2CCCCCC[C@H]21, C11H21NO

34
C11H21NO
O -1.499 1.480 2.450
C 1.003 -1.174 -0.866
C 1.204 0.036 -1.791
H 2.300 0.514 3.307
H -1.780 0.033 -3.575
C -1.799 0.603 -1.505
H 0.206 -1.807 -1.258
H 0.587 -0.710 -3.715
H -1.546 -0.585 2.427
H -0.107 1.218 0.504
H -1.523 1.591 3.404
H 1.899 -1.798 -0.855
C 0.670 -0.794 0.575
C -0.474 0.213 0.735
H 2.560 -1.086 1.574
H -2.857 0.759 -1.723
C 1.519 0.555 2.549
H 2.233 0.077 -2.150
C -1.211 -0.198 -2.673
H 1.383 1.606 2.294
H 0.353 -1.712 1.085
C -0.853 0.240 2.221
H -2.568 0.371 0.464
H 2.482 0.386 0.622
H 1.054 0.957 -1.225
H -1.354 1.602 -1.468
C 1.910 -0.251 1.302
C 0.265 0.046 -2.995
H 0.361 1.011 -3.499
N 0.264 0.096 3.137
C -1.732 -0.036 -0.107
H 0.346 -0.868 3.430
H -1.912 -1.113 -0.190
H -1.385 -1.260 -2.485

Rotational constants (GHz): 1.297, 0.599, 0.457

O[C@@H]1NCC[C@H]2CCCCCC[C@@H]21, C11H21NO

34
C11H21NO
N 2.964 0.373 -0.986
H -3.300 -0.762 1.841
C 1.714 -0.146 -1.503
H 0.439 1.503 -1.238
H -1.621 0.480 -1.588
H -2.471 1.179 0.124
C -0.791 -0.225 -1.546
O 1.691 -1.543 -1.283
C -0.643 1.289 1.285
C 0.475 0.478 0.626
C -1.276 -1.538 -0.905
H 1.866 1.025 2.184
C -2.372 -0.638 1.280
H -2.685 1.422 1.829
H -3.324 -0.967 -0.607
H -0.526 -0.423 -2.587
H -0.464 -2.006 -0.349
C -2.517 -1.421 -0.023
H 1.708 0.062 -2.580
C 3.005 0.379 0.476
H 3.937 0.851 0.785
H 0.431 -0.554 0.987
H -1.587 -1.088 1.896
H -0.433 1.284 2.360
H -2.851 -2.432 0.222
H 3.112 1.309 -1.343
H -0.539 2.332 0.967
C 0.433 0.456 -0.906
H -1.516 -2.236 -1.709
H 3.040 -0.659 0.812
H 2.563 -1.858 -1.535
C 1.807 1.076 1.094
C -2.099 0.861 1.098
H 1.830 2.138 0.823

Rotational constants (GHz): 1.286, 0.634, 0.491

O[C@@H]1NCC[C@H]2SCN(CCOC(F)(F)F)C[C@@H]12, C10H17F3N2O2S

35
C10H17F3N2O2S
H -1.681 2.620 1.700
N -0.716 -1.380 -2.520
C 0.368 1.107 2.214
H 0.672 -1.933 -1.108
H -0.603 0.094 -3.973
C -1.306 -0.230 -3.205
H 1.226 0.415 -0.381
H 1.540 -1.379 -3.226
F 3.189 -2.414 1.714
H -1.624 -0.579 0.098
N -0.827 0.733 1.469
H 1.554 0.327 3.824
C 0.431 -1.042 -1.700
C -1.611 0.947 -2.282
H -1.959 1.802 -2.864
S -0.608 2.758 -0.405
H -1.408 -1.870 -1.969
C -1.510 1.878 0.921
C 0.970 -0.043 2.984
O 1.862 -0.761 2.101
C -0.628 -0.288 0.440
H -2.476 1.553 0.535
C -0.353 1.336 -1.510
C 0.236 0.143 -0.749
H -2.417 0.679 -1.595
H 1.146 1.563 1.591
H 0.060 1.861 2.940
H 0.193 -0.718 3.343
H -2.207 -0.569 -3.714
C 2.355 -1.898 2.598
F 3.014 -1.718 3.748
H 0.397 1.684 -2.223
O 1.511 -0.703 -2.543
H -0.186 -1.168 0.903
F 1.399 -2.806 2.847

Rotational constants (GHz): 0.578, 0.242, 0.192

O[C@@H]1NCC[C@H]2SCN(CCOC(F)(F)F)C[C@H]12, C10H17F3N2O2S

35
C10H17F3N2O2S
C -0.417 1.320 -3.125
H 0.004 -3.446 2.599
H -1.025 2.332 -1.329
H -1.810 -1.031 3.749
H 0.292 -1.834 0.430
H 0.597 1.710 -3.187
H 2.901 -1.019 2.959
H 1.580 1.678 -1.281
H -1.728 -0.510 -0.070
H -1.134 0.803 0.953
H 0.850 -1.233 4.304
C 1.080 1.230 -0.425
C -0.873 -1.664 2.201
N -0.160 -2.570 3.078
H 0.786 2.038 0.263
F -1.925 3.117 -5.698
C -0.014 -1.028 1.105
H 0.979 0.417 2.347
C 1.097 -2.025 3.595
O -1.422 -0.615 2.974
C 2.009 -1.462 2.511
H -0.444 0.318 -3.549
O -1.301 2.187 -3.858
C -0.937 1.302 -1.704
F 0.184 2.781 -5.406
H 1.598 -2.813 4.154
H -1.672 -2.245 1.728
C -0.823 -0.023 0.297
S 2.319 0.206 0.381
F -1.116 1.122 -5.804
C -1.040 2.295 -5.163
N -0.083 0.473 -0.863
H -1.939 0.876 -1.714
C 1.251 -0.421 1.701
H 2.338 -2.265 1.845

Rotational constants (GHz): 0.990, 0.130, 0.121